**Conformers (computed, isolated molecules, atoms numbered as in the SMILES, hydrogens last, ±0.004 eV)**

**CC(=O)N[N@@]1C[C@H]1[C@@H]1CO1**

conformer: shape | relative energy (eV)
1: C1-C2-N4-N5 163°; C2-N4-N5-C6 73°; C6-C7-C8-C9 -142° | 0.000
2: C1-C2-N4-N5 -17°; C2-N4-N5-C6 170°; C6-C7-C8-C9 109°; hydrogen bond N4-H···O10 2.08 Å | 0.010
3: C1-C2-N4-N5 25°; C2-N4-N5-C6 -170°; C6-C7-C8-C9 -126° | 0.017
4: C1-C2-N4-N5 -162°; C2-N4-N5-C6 -143°; C6-C7-C8-C9 7° | 0.089
5: C1-C2-N4-N5 162°; C2-N4-N5-C6 70°; C6-C7-C8-C9 -20° | 0.127

**CC(=O)N[N@@]1C[C@H]1[C@H]1CO1**

1: C1-C2-N4-N5 6°; C2-N4-N5-C6 142°; C6-C7-C8-C9 -58°; hydrogen bond N4-H···O10 2.21 Å | 0.000
2: C1-C2-N4-N5 -164°; C2-N4-N5-C6 -148°; C6-C7-C8-C9 -65° | 0.041
3: C1-C2-N4-N5 177°; C2-N4-N5-C6 -147°; C6-C7-C8-C9 -60° | 0.061
4: C1-C2-N4-N5 -161°; C2-N4-N5-C6 -149°; C6-C7-C8-C9 179° | 0.088
5: C1-C2-N4-N5 162°; C2-N4-N5-C6 73°; C6-C7-C8-C9 175° | 0.113

**CC(=O)N[N@@]1C[C@@H]1CC#N**

1: C1-C2-N4-N5 -164°; C2-N4-N5-C6 -137°; C6-C7-C8-C9 89° | 0.000
2: C1-C2-N4-N5 162°; C2-N4-N5-C6 73°; C6-C7-C8-C9 -149° | 0.048
3: C1-C2-N4-N5 162°; C2-N4-N5-C6 73°; C6-C7-C8-C9 88° | 0.083

**CC(=O)N[N@@]1C[C@H]1CC#N**

1: C1-C2-N4-N5 -163°; C2-N4-N5-C6 -151°; C6-C7-C8-C9 8° | 0.000
2: C1-C2-N4-N5 161°; C2-N4-N5-C6 70°; C6-C7-C8-C9 138° | 0.001
3: C1-C2-N4-N5 25°; C2-N4-N5-C6 174°; C6-C7-C8-C9 151° | 0.058
4: C1-C2-N4-N5 161°; C2-N4-N5-C6 70°; C6-C7-C8-C9 -89° | 0.077
5: C1-C2-N4-N5 24°; C2-N4-N5-C6 -178°; C6-C7-C8-C9 -87° | 0.083